Tautomers (computed, isolated molecules, 298.15 K, machine-learned potential, ±1.7 kJ/mol)

tautomer A,tautomer B,ΔH (A to B) (kJ/mol),ΔG (A to B) (kJ/mol)
C=CC(=O)Cc1ccco1,C=CC(O)=Cc1ccco1,0.2,3.3
C=CCC(=O)CC(C)C,C=CC=C(O)CC(C)C,23.9,24.5
C=CCC(=O)CC(C)C,C=CCC(O)=CC(C)C,43.3,43.4
C=CCC(=O)CC(C)C,CC=CC(O)=CC(C)C,25.7,24.2
C=CCC(=O)CC(C)C,CC=CC(=O)CC(C)C,-17.0,-16.8
C=CCC(=O)CC1CO1,CC=CC(O)=CC1CO1,0.7,3.7
C=CCC(=O)CC1CO1,CC=CC(=O)CC1CO1,-18.8,-18.3
C=CCC(=O)CC1CO1,C=CC=C(O)CC1CO1,11.1,16.0
C=CCC(=O)CC1CO1,C=CCC(O)=CC1CO1,23.6,26.2
C=CCC(=O)CS,CC=CC(O)C=S,46.7,48.6
C=CCC(=O)CS,C=CC=C(O)CS,16.2,19.6
C=CCC(=O)CS,C=CCC(O)=CS,23.1,25.4
C=CCC(=O)CS,CC=CC(=O)CS,-17.6,-17.9